**Bond dissociation enthalpy by substituent, calculated (gas phase, 298.15 K, ±3 kJ/mol)**

substituent	molecule	product	bond dissociation enthalpy (kJ/mol)
vinyl	C=Cc1cccc(-c2ccc(C#N)cc2)c1	C=Cc1[c]ccc(-c2ccc(C#N)cc2)c1 + [H]	471.0
H	(4-cyanophenyl)benzene (N#Cc1ccc(-c2ccccc2)cc1)	N#Cc1ccc(-c2cc[c]cc2)cc1 + [H]	473.4
acetamido	CC(=O)Nc1cccc(-c2ccc(C#N)cc2)c1	CC(=O)Nc1[c]ccc(-c2ccc(C#N)cc2)c1 + [H]	474.4
amino	N#Cc1ccc(-c2cccc(N)c2)cc1	N#Cc1ccc(-c2cc[c]c(N)c2)cc1 + [H]	475.3
nitro	N#Cc1ccc(-c2cccc([N+](=O)[O-])c2)cc1	N#Cc1ccc(-c2cc[c]c([N+](=O)[O-])c2)cc1 + [H]	485.5